**Reaction enthalpies from bond strengths, computed (isolated molecules, 298.15 K, bond dissociation enthalpies in kJ/mol, machine-learned potential, ±2 kJ/mol)**

C#CCC=C=CC(F)F + OO (hydrogen peroxide) → C#CCO (hydroxymethylacetylene) + OC=C=CC(F)F
Broken: C-C in C#CCC=C=CC(F)F 286, O-O in OO (hydrogen peroxide) 210
Formed: C-O in C#CCO (hydroxymethylacetylene) 337, C-O in OC=C=CC(F)F 355
ΔH = 496 - 692 = -196 kJ/mol